Heats of reaction, calculated (isolated molecules, 298.15 K, ±3 kJ/mol)

reaction	heat of reaction (kJ/mol)	ΔG (kJ/mol)
CS(=O)C1C(=O)NC1CN + chlorine (ClCl) = NCC1NC(=O)C1S(=O)CCl + hydrogen chloride (Cl)	-99.2	-97.6
O=C(O)c1nc(Br)co1 + methylamine (CN) = CNC(=O)c1nc(Br)co1 + water (O)	-49.4	-48.6
CC(=O)OC(O)S + chlorine (ClCl) = CC(=O)OC(O)(S)Cl + hydrogen chloride (Cl)	-115.6	-112.7
OB(O)CCCF + chlorine (ClCl) = OB(O)C(Cl)CCF + hydrogen chloride (Cl)	-126.0	-122.6
COC(=O)C1CCN(CN)CC1 + chlorine (ClCl) = COC(=O)C1CCN(CN)CC1Cl + hydrogen chloride (Cl)	-125.9	-123.0
C=CCNC=CC#N + water (O) = N#CC=CNCCCO	-40.6	6.4
c1n[nH]c2c1CCC2 + chlorine (ClCl) = ClC1CCc2cn[nH]c21 + hydrogen chloride (Cl)	-126.0	-124.2
ClC1CNCCCN1 = C1=CNCCCN1 + hydrogen chloride (Cl)	49.0	3.3
CN(C)c1ccc2c(-c3ccccc3)c[nH]c2c1 + chlorine (ClCl) = CN(C)c1ccc2c(-c3ccccc3)c(Cl)[nH]c2c1 + hydrogen chloride (Cl)	-115.4	-114.9
CN(C)C(=O)C(=O)Cc1ccccc1 + hydrogen ([H][H]) = CN(C)C(=O)C(O)Cc1ccccc1	-82.8	-41.6
O=C(O)OCc1ccc(F)cc1 + methylamine (CN) = CNC(=O)OCc1ccc(F)cc1 + water (O)	-38.1	-36.4
CC(=O)COC(=O)CO + methylamine (CN) = CN=C(C)COC(=O)CO + water (O)	-4.6	0.3